Proton affinities, calculated (isolated molecules, 298.15 K, ±2 kJ/mol):

Oc1ccccc1-c1ccccc1:

| ion formed | atom | proton affinity (kJ/mol) |
| --- | --- | --- |
| [OH2+]c1ccccc1-c1ccccc1 | O | 779.7 |

Oc1ccccc1C(F)(F)F:

| ion formed | atom | proton affinity (kJ/mol) |
| --- | --- | --- |
| [OH2+]c1ccccc1C(F)(F)F | O | 732.7 |

Oc1ccccc1F:

| ion formed | atom | proton affinity (kJ/mol) |
| --- | --- | --- |
| [OH2+]c1ccccc1F | O | 721.5 |

Oc1ccccc1O:

| ion formed | atom | proton affinity (kJ/mol) |
| --- | --- | --- |
| Oc1ccccc1[OH2+] | O | 758.4 |

Sc1ccccc1-c1ccccc1:

| ion formed | atom | proton affinity (kJ/mol) |
| --- | --- | --- |
| [SH2+]c1ccccc1-c1ccccc1 | S | 816.6 |

Sc1ccccc1Br:

| ion formed | atom | proton affinity (kJ/mol) |
| --- | --- | --- |
| [SH2+]c1ccccc1Br | S | 787.2 |

Sc1ccccc1Cc1ccccc1:

| ion formed | atom | proton affinity (kJ/mol) |
| --- | --- | --- |
| [SH2+]c1ccccc1Cc1ccccc1 | S | 827.4 |

Sc1ccccc1Cl:

| ion formed | atom | proton affinity (kJ/mol) |
| --- | --- | --- |
| [SH2+]c1ccccc1Cl | S | 784.7 |

C#Cc1cc(C#N)ccc1C(C)(C)C:

| ion formed | atom | proton affinity (kJ/mol) |
| --- | --- | --- |
| C#Cc1cc(C#[NH+])ccc1C(C)(C)C | N | 823.4 |